**Computed tautomers (gas phase, 298.15 K, ±0.7 kcal/mol)**

tautomer A,tautomer B,ΔH (A to B) (kcal/mol),ΔG (A to B) (kcal/mol)
CC(=O)OC1C=CC=C1,C=C(O)OC1C=CC=C1,26.4,27.2
COC(=O)CNC(=O)Cc1ccccc1,COC(O)=CN=C(O)Cc1ccccc1,33.8,34.9
COC(=O)CNC(=O)Cc1ccccc1,COC(O)=CNC(=O)Cc1ccccc1,23.3,24.3
COC(=O)CNC(=O)Cc1ccccc1,COC(=O)CN=C(O)Cc1ccccc1,14.3,15.5
COC(=O)CNC(=O)Cc1ccccc1,COC(O)=CNC(O)=Cc1ccccc1,45.8,46.3